Calculated forces (±0.009 eV/Å), one bond to hydrogen stretched or pressed. Atoms in the order of the SMILES, hydrogens last

molecule	bond	relaxed length (Å)	length (Å)	force on H, away from its neighbour (eV/Å)	energy above the relaxed shape (eV)
COCNC(=O)CON=O	C7–H17	1.089	1.307	-3.978	0.531
C=C[C@@H](CC#N)OC(=O)CCl	C4–H16	1.088	1.307	-3.965	0.529